**Acidities, computed (isolated molecules, 298.15 K, ±0.5 kcal/mol)**

N#CCc1cc(Cc2ccccc2)[nH]n1

ion formed                     atom  deprotonation enthalpy (kcal/mol)
N#CCc1cc(Cc2ccccc2)[n-]n1      N     341.5
N#C[CH-]c1cc(Cc2ccccc2)[nH]n1  C     357.8

N#Cc1cc(C(F)F)[nH]n1

ion formed            atom  deprotonation enthalpy (kcal/mol)
N#Cc1cc(C(F)F)[n-]n1  N     325.7

N#Cc1cc(C2CO2)[nH]n1

ion formed            atom  deprotonation enthalpy (kcal/mol)
N#Cc1cc(C2CO2)[n-]n1  N     331.0

N#Cc1cc(CO)n[nH]1

ion formed            atom  deprotonation enthalpy (kcal/mol)
N#Cc1cc(CO)n[n-]1     N     327.6
N#Cc1cc(C[O-])n[nH]1  O     363.5

N#Cc1cc(F)n[nH]1

ion formed        atom  deprotonation enthalpy (kcal/mol)
N#Cc1cc(F)n[n-]1  N     327.7

N#Cc1cc([N+](=O)[O-])[nH]n1

ion formed                   atom  deprotonation enthalpy (kcal/mol)
N#Cc1cc([N+](=O)[O-])[n-]n1  N     314.8

N#Cc1ccc(-c2cc(N)n[nH]2)cc1

ion formed                       atom  deprotonation enthalpy (kcal/mol)
N#Cc1ccc(-c2cc(N)n[n-]2)cc1      N     337.1
N#Cc1ccc(-c2cc([NH-])n[nH]2)cc1  N     362.3

N#Cc1ccc(-c2cc([N+](=O)[O-])[nH]n2)cc1

ion formed                              atom  deprotonation enthalpy (kcal/mol)
N#Cc1ccc(-c2cc([N+](=O)[O-])[n-]n2)cc1  N     319.2